Reaction enthalpies from bond strengths, computed (isolated molecules, 298.15 K, bond dissociation enthalpies in kJ/mol, machine-learned potential, ±2 kJ/mol)

CCOC1CCN1 + hydrogen ([H][H]) → ethane (CC) + OC1CCN1: ΔH -79 kJ/mol
  broken: C-O in CCOC1CCN1 352, H-H in hydrogen ([H][H]) 435
  formed: C-H in ethane (CC) 423, O-H in OC1CCN1 443

C#CCCC(CN)C(C)C + ammonia (N) → CC(C)C(CN)CN + propyne (C#CC): ΔH 37 kJ/mol
  broken: C-C in C#CCCC(CN)C(C)C 326, N-H in ammonia (N) 449
  formed: C-N in CC(C)C(CN)CN 355, C-H in propyne (C#CC) 383